## Bond dissociation enthalpies, computed (gas phase, 298.15 K, ±2 kJ/mol)

### CC1(CO)CCCO1

bond	radicals formed	bond dissociation enthalpy (kJ/mol)
C-C	[CH3] + OC[C]1CCCO1	362.6
C-C	C[C]1CCCO1 + [CH2]O	350.6
C-O	[CH2]C1(C)CCCO1 + [OH]	408.9
C-H	[CH2]C1(CO)CCCO1 + [H]	429.5
C-H	CC1([CH]O)CCCO1 + [H]	398.4
O-H	CC1(C[O])CCCO1 + [H]	445.5
C-H	CC1(CO)[CH]CCO1 + [H]	414.3
C-H	CC1(CO)C[CH]CO1 + [H]	412.0
C-H	CC1(CO)CC[CH]O1 + [H]	391.6

### O=C(CS)NCF

bond	radicals formed	bond dissociation enthalpy (kJ/mol)
C-C	O=[C]NCF + [CH2]S	344.0
C-S	[CH2]C(=O)NCF + [SH]	297.5
C-N	O=[C]CS + [NH]CF	404.1
C-N	[NH]C(=O)CS + [CH2]F	427.7
C-F	[CH2]NC(=O)CS + [F]	454.5
C-H	O=C([CH]S)NCF + [H]	362.6
S-H	O=C(C[S])NCF + [H]	364.5
N-H	O=C(CS)[N]CF + [H]	462.4
C-H	O=C(CS)N[CH]F + [H]	413.3

### CCC1CCCC(N)O1

bond	radicals formed	bond dissociation enthalpy (kJ/mol)
C-C	[CH3] + [CH2]C1CCCC(N)O1	379.7
C-C	[CH2]C + NC1CCC[CH]O1	366.6
C-N	CCC1CCC[CH]O1 + [NH2]	377.4
C-H	[CH2]CC1CCCC(N)O1 + [H]	424.7
C-H	C[CH]C1CCCC(N)O1 + [H]	418.3
C-H	CC[C]1CCCC(N)O1 + [H]	398.1
C-H	CCC1[CH]CCC(N)O1 + [H]	420.9
C-H	CCC1C[CH]CC(N)O1 + [H]	413.3
C-H	CCC1CC[CH]C(N)O1 + [H]	421.6
C-H	CCC1CCC[C](N)O1 + [H]	396.2
N-H	CCC1CCCC([NH])O1 + [H]	428.9

### C=CC1(C)CNC(C#CO)CSC1Cl

bond	radicals formed	bond dissociation enthalpy (kJ/mol)
C-C	[CH]=C + C[C]1CNC(C#CO)CSC1Cl	401.0
C-C	C=C[C]1CNC(C#CO)CSC1Cl + [CH3]	306.4
C-C	C=CC1(C)CN[CH]CSC1Cl + [C]#CO	450.0
C-O	[C]#CC1CSC(Cl)C(C)(C=C)CN1 + [OH]	509.6
C-Cl	C=CC1(C)[CH]SCC(C#CO)NC1 + [Cl]	329.3
C-H	[CH]=CC1(C)CNC(C#CO)CSC1Cl + [H]	464.5
C-H	C=[C]C1(C)CNC(C#CO)CSC1Cl + [H]	453.9
C-H	[CH2]C1(C=C)CNC(C#CO)CSC1Cl + [H]	429.6
C-H	C=CC1(C)[CH]NC(C#CO)CSC1Cl + [H]	399.2
N-H	C=CC1(C)C[N]C(C#CO)CSC1Cl + [H]	405.6
C-H	C=CC1(C)CN[C](C#CO)CSC1Cl + [H]	350.2
O-H	C=CC1(C)CNC(C#C[O])CSC1Cl + [H]	297.1
C-H	C=CC1(C)CNC(C#CO)[CH]SC1Cl + [H]	401.8
C-H	C=CC1(C)CNC(C#CO)CS[C]1Cl + [H]	383.2

### CP(C)(=O)c1cccc(-c2ccc(C#N)cc2)c1

bond	radicals formed	bond dissociation enthalpy (kJ/mol)
C-P	[CH3] + C[P](=O)c1cccc(-c2ccc(C#N)cc2)c1	358.0
C-P	C[P](C)=O + N#Cc1ccc(-c2c[c]ccc2)cc1	407.4
C-C	CP(C)(=O)c1c[c]ccc1 + N#Cc1cc[c]cc1	496.8
C-C	CP(C)(=O)c1cccc(-c2cc[c]cc2)c1 + [C]#N	560.9
C-H	[CH2]P(C)(=O)c1cccc(-c2ccc(C#N)cc2)c1 + [H]	430.2
C-H	CP(C)(=O)c1[c]ccc(-c2ccc(C#N)cc2)c1 + [H]	468.2
C-H	CP(C)(=O)c1c[c]cc(-c2ccc(C#N)cc2)c1 + [H]	472.1
C-H	CP(C)(=O)c1cc[c]c(-c2ccc(C#N)cc2)c1 + [H]	470.8
C-H	CP(C)(=O)c1cccc(-c2[c]cc(C#N)cc2)c1 + [H]	472.4
C-H	CP(C)(=O)c1cccc(-c2c[c]c(C#N)cc2)c1 + [H]	478.7
C-H	CP(C)(=O)c1[c]c(-c2ccc(C#N)cc2)ccc1 + [H]	466.7